Calculated geometry (gas phase, Å, at the energy minimum):

**CO[P@@](=O)(O)OCc1ccc([N+](=O)[O-])cc1, C8H10NO6P**

Rotational constants (GHz): 1.190, 0.212, 0.200

26
C8H10NO6P
C -1.45 -2.47 -0.61
H -1.92 -0.64 2.17
H 0.08 3.66 -2.22
P 1.75 2.27 0.47
O -1.56 -3.87 -2.44
H 0.08 0.48 2.79
O 2.65 1.27 -0.10
H 0.30 -2.50 -1.83
C -1.44 -1.05 1.30
C -0.14 -0.64 0.98
O -3.28 -3.79 -1.12
C 0.39 2.80 -1.64
H 1.49 -0.83 -0.40
N -2.15 -3.45 -1.45
C -2.10 -1.97 0.51
O 2.41 3.20 1.56
C -0.17 -2.08 -0.96
H 1.03 2.15 -2.23
H 1.61 0.10 1.97
C 0.56 0.38 1.82
O 1.11 3.31 -0.51
C 0.49 -1.16 -0.15
O 0.49 1.68 1.20
H -0.49 2.25 -1.30
H 3.37 3.22 1.45
H -3.10 -2.31 0.74

**C=CN(C)CC(=O)O, C5H9NO2**

Rotational constants (GHz): 3.943, 1.250, 1.203

17
C5H9NO2
H -2.62 -2.41 -1.18
N 0.04 0.71 0.24
C 1.08 0.81 -0.67
H 0.74 1.05 -1.68
C 2.38 0.68 -0.42
O -0.52 -2.00 -0.39
C 0.37 0.27 1.58
H 1.11 0.95 2.01
H -2.03 0.59 0.43
H -0.52 0.30 2.19
H 0.77 -0.75 1.59
H 2.77 0.41 0.55
C -1.37 -1.17 -0.55
H 3.09 0.84 -1.22
C -1.24 0.32 -0.27
H -1.45 0.85 -1.20
O -2.61 -1.46 -1.02

**S=C(COc1ccccc1)Oc1ccccc1, C14H12O2S**

Rotational constants (GHz): 0.669, 0.299, 0.247

29
C14H12O2S
O -0.08 0.70 2.59
H 0.34 -0.49 -3.87
H -3.05 1.94 -1.21
C 2.21 0.66 2.17
C -0.41 0.04 -3.29
O -1.12 0.84 0.19
H -3.22 1.89 -3.69
H 4.22 -1.78 0.95
H -1.44 -0.85 2.91
H 0.50 -0.42 -1.38
S -2.82 -1.18 0.46
H 4.31 0.56 1.76
H 2.23 1.68 2.52
H -2.06 0.81 2.87
C 3.32 -1.29 1.28
C -1.35 0.12 2.41
C 1.00 -0.02 2.15
C -1.46 0.69 -3.94
C 3.37 0.03 1.74
C -0.31 0.07 -1.91
C -1.27 0.76 -1.19
C -2.32 1.42 -1.81
C 2.11 -1.96 1.26
C -1.75 -0.06 0.95
H 0.00 -1.88 1.66
H -1.53 0.66 -5.01
C -2.41 1.38 -3.19
C 0.94 -1.33 1.69
H 2.06 -2.98 0.91

**CP(C)C(=O)C(=O)C1CC1, C7H11O2P**

Rotational constants (GHz): 2.489, 0.653, 0.573

21
C7H11O2P
C -0.00 0.59 0.76
H -1.21 2.98 2.04
O -0.47 -1.61 0.01
C 2.33 -2.42 0.12
H -2.45 -0.37 -0.98
C 2.15 -1.90 -1.26
C -1.73 2.71 1.12
H -2.75 3.10 1.17
C 1.83 -1.00 -0.08
H -1.80 1.22 -1.45
H 2.49 -0.18 0.15
H -3.43 1.08 -0.77
P -1.82 0.89 0.99
C -2.42 0.68 -0.73
H 3.33 -2.52 0.51
H 3.02 -1.64 -1.84
C 0.40 -0.78 0.19
H 1.30 -2.26 -1.81
H 1.60 -3.12 0.48
O 0.85 1.38 1.11
H -1.21 3.16 0.28

**C#C[C@@](Cc1ccoc1)(C(F)F)C1CCC1, C13H14F2O**

Rotational constants (GHz): 0.950, 0.350, 0.323

30
C13H14F2O
H 2.75 2.35 0.22
H 3.01 1.64 2.61
C -2.59 -1.58 -0.83
H 0.02 -0.08 -2.36
F 1.30 1.38 -1.99
H -4.04 -2.54 -2.23
H -0.03 -3.31 -1.95
H -3.16 -0.87 -0.25
F 1.79 -0.73 -1.74
C -0.19 -1.22 0.20
O -2.06 -3.14 -2.33
H 0.70 -1.84 0.25
H 2.22 -0.03 0.63
C 1.37 0.65 0.76
C -1.19 -1.85 -0.72
H 1.72 2.81 2.95
C -1.79 1.91 -0.11
C -0.87 1.14 -0.16
C 0.78 0.18 -1.64
C -3.06 -2.39 -1.80
C 1.87 2.11 0.80
H 1.22 -0.09 2.90
C 2.01 1.97 2.33
H -0.60 -1.15 1.20
C 0.26 0.21 -0.20
H -2.61 2.59 -0.08
H 1.07 2.80 0.54
C 1.03 0.77 2.26
C -0.93 -2.80 -1.66
H -0.00 1.10 2.39

**NCCc1cccc(C=O)c1, C9H11NO**

Rotational constants (GHz): 1.782, 0.716, 0.574

22
C9H11NO
C -2.46 -0.36 -0.61
C 1.81 0.89 2.70
H -3.02 1.15 -1.87
H 2.78 1.42 2.80
H 0.67 -0.74 -2.24
C 0.90 -0.41 -1.24
C -1.32 -1.36 -0.49
H -1.54 -2.06 0.32
O 1.10 0.73 3.66
H 3.31 1.22 0.51
C -0.01 -0.68 -0.21
H -1.43 1.12 -1.56
H -3.39 -0.91 -0.80
H -2.58 0.16 0.34
H -1.25 -1.93 -1.42
C 0.30 -0.24 1.08
C 2.09 0.27 -0.99
C 2.39 0.70 0.30
N -2.23 0.53 -1.74
H 2.78 0.46 -1.80
C 1.49 0.44 1.33
H -0.37 -0.43 1.90